## Computed geometry (gas phase, Å, at the energy minimum)

### Nc1cccc(/C=C/[C@H]2CO2)c1, C10H11NO

Rotational constants (GHz): 2.543, 0.405, 0.358

23
Nc1cccc(/C=C/[C@H]2CO2)c1 C10H11NO
H -2.2991 0.8089 3.1179
N 0.0717 -0.0050 -4.0251
C 1.8166 0.7966 -2.5432
H 3.2831 1.4156 -1.1159
C -2.1577 -0.1470 3.6062
C 0.5567 0.2313 -2.7369
C 0.3031 0.0075 -0.3262
C -1.0570 -1.0033 3.1441
H -1.5650 -0.6817 0.5580
H -0.9315 -0.0463 -4.0892
O -2.4054 -1.2829 2.7772
C 1.5664 0.5823 -0.1481
H 0.4591 0.5993 -4.7301
H 2.4065 1.1007 -3.3981
C -0.5363 -0.4324 0.7939
H 1.9596 0.7427 0.8452
C 2.3088 0.9678 -1.2542
C -0.1878 -0.1552 -1.6215
C -0.1434 -0.5731 2.0642
H -2.5202 -0.2351 4.6223
H 0.8812 -0.3824 2.3605
H -0.6456 -1.7044 3.8627
H -1.1639 -0.6041 -1.7637

### CC[C@H]1CC[C@H](Cl)C1, C7H13Cl

Rotational constants (GHz): 3.008, 1.018, 0.888

21
CC[C@H]1CC[C@H](Cl)C1 C7H13Cl
H -0.3644 -1.6005 1.4427
H 1.4975 2.5185 0.8923
H -1.7103 -1.9855 -0.4396
H 0.0754 1.1510 -1.6338
C 0.4627 0.0248 0.2311
H -0.9349 0.8130 1.6471
H -0.1456 2.7861 0.3204
H -1.3673 0.6293 -0.7555
Cl 1.1470 -1.2919 -2.6128
H 1.1143 -2.0256 0.6018
C 0.1811 -1.4737 0.5075
H 0.6791 0.5853 2.2876
C 0.4447 2.3937 1.1483
H 0.2377 3.0071 2.0239
H -1.1714 -0.9910 -2.5710
C -0.3459 0.3477 -1.0339
C 0.1272 0.9280 1.4094
H -0.3809 -3.0002 -0.9926
C -0.6457 -1.9924 -0.6830
C -0.4225 -0.9690 -1.7856
H 1.5222 0.1453 -0.0042